Computed tautomers (gas phase, 298.15 K, ±0.6 kcal/mol)

tautomer A,tautomer B,ΔH (A to B) (kcal/mol),ΔG (A to B) (kcal/mol),B at equilibrium (%)
OC(O)=C(NC(F)F)c1ccccc1,O=C(O)C(NC(F)F)c1ccccc1,-18.9,-19.4,>99
OC(O)=C(NC1CC1)c1ccco1,O=C(O)C(NC1CC1)c1ccco1,-14.0,-14.3,>99
OC(O)=C(NCCl)c1ccco1,O=C(O)C(NCCl)c1ccco1,-18.6,-19.0,>99
O=C(O)C(NCc1ccccc1)=C1C=CNC=C1,O=C(O)C(NCc1ccccc1)c1ccncc1,-11.0,-10.7,>99
OC(O)=C(NCc1ccccc1)c1ccncc1,O=C(O)C(NCc1ccccc1)c1ccncc1,-16.7,-17.0,>99
O=C(O)C(NCl)=C(O)O,O=C(O)C(NCl)C(=O)O,-6.5,-6.6,>99
OC(O)=C(NCl)c1ccc(F)cc1,O=C(O)C(NCl)c1ccc(F)cc1,-19.7,-19.5,>99
OC(O)=C(NF)C(F)F,O=C(O)C(NF)C(F)F,-14.2,-14.6,>99
OC(O)=C(NF)C1CCC1,O=C(O)C(NF)C1CCC1,-18.0,-18.3,>99